Calculated conformers (gas phase, atoms numbered as in the SMILES, hydrogens last, ±0.4 kJ/mol):

C[C@H](c1cnsn1)[C@H]1CCC[C@]2([N+](=O)[O-])CCOC[C@@H]2CC1:

conformer	shape	ΔE (kJ/mol)
1	C1-C2-C3-C4 145°; C1-C2-C8-C9 68°; C11-C12-N13-O14 -79°; C11 on C12 equatorial; N13 on C12 axial; C21 on C20 axial	0.0
2	C1-C2-C3-C4 158°; C1-C2-C8-C9 -68°; C11-C12-N13-O14 98°; C11 on C12 equatorial; N13 on C12 axial; C21 on C20 axial	1.3
3	C1-C2-C3-C4 -65°; C1-C2-C8-C9 -177°; C11-C12-N13-O14 97°; C11 on C12 equatorial; N13 on C12 axial; C21 on C20 axial	3.9
4	C1-C2-C3-C4 -5°; C1-C2-C8-C9 -72°; C11-C12-N13-O14 97°; C11 on C12 equatorial; N13 on C12 axial; C21 on C20 axial	10.3
5	C1-C2-C3-C4 136°; C1-C2-C8-C9 55°; C11-C12-N13-O14 95°; C11 on C12 equatorial; N13 on C12 axial; C21 on C20 axial	11.2

C[C@H](c1cnsn1)[C@@H]1CCC[C@]2([N+](=O)[O-])CCOC[C@H]2CC1:

conformer	shape	ΔE (kJ/mol)
1	C1-C2-C3-C4 151°; C1-C2-C8-C9 -161°; C11-C12-N13-O14 111°; C11 on C12 equatorial; N13 on C12 axial; C21 on C20 equatorial	0.0
2	C1-C2-C3-C4 -38°; C1-C2-C8-C9 -162°; C11-C12-N13-O14 -58°; C11 on C12 equatorial; N13 on C12 axial; C21 on C20 equatorial	2.1
3	C1-C2-C3-C4 161°; C1-C2-C8-C9 63°; C11-C12-N13-O14 121°; C11 on C12 equatorial; N13 on C12 axial; C21 on C20 equatorial	2.2
4	C1-C2-C3-C4 -64°; C1-C2-C8-C9 -49°; C11-C12-N13-O14 -58°; C11 on C12 equatorial; N13 on C12 axial; C21 on C20 equatorial	3.5
5	C1-C2-C3-C4 -64°; C1-C2-C8-C9 -50°; C11-C12-N13-O14 -71°; C11 on C12 equatorial; N13 on C12 axial; C21 on C20 equatorial	4.2

O=C(O)[C@H](F)CBr:

conformer	shape	ΔE (kJ/mol)
1	O1-C2-O3-H8 -178°; O1-C2-C4-F5 -177°; C2-C4-C6-Br7 61°	0.0
2	O1-C2-O3-H8 -1°; O1-C2-C4-F5 179°; C2-C4-C6-Br7 61°	0.2
3	O1-C2-O3-H8 1°; O1-C2-C4-F5 -1°; C2-C4-C6-Br7 56°	1.3
4	O1-C2-O3-H8 -180°; O1-C2-C4-F5 177°; C2-C4-C6-Br7 -173°	1.7
5	O1-C2-O3-H8 0°; O1-C2-C4-F5 -179°; C2-C4-C6-Br7 -171°	1.9

CS(=O)(=O)/C=C/C=N/CF:

conformer	shape	ΔE (kJ/mol)
1	C1-S2-C5-C6 114°; C5-C6-C7-N8 180°; C7-N8-C9-F10 0°	0.0
2	C1-S2-C5-C6 115°; C5-C6-C7-N8 1°; C7-N8-C9-F10 -1°	7.0
3	C1-S2-C5-C6 -114°; C5-C6-C7-N8 178°; C7-N8-C9-F10 -140°	16.0